Relaxed molecules: computed positions (Å); atoms in the order of the SMILES, hydrogens last

O1: at (-2.84, 0.32, -0.21)
N2: at (-1.66, 0.60, -0.33)
O3: at (-1.19, 1.72, -0.28)
C4: at (-0.75, -0.53, -0.56)
C5: at (0.55, -0.27, -1.24)
C6: at (0.53, -0.63, 0.21)
C7: at (0.93, 0.37, 1.24)
F8: at (0.28, 0.11, 2.41)
F9: at (2.26, 0.22, 1.49)
H10: at (-1.32, -1.43, -0.75)
H11: at (0.75, 0.76, -1.47)
H12: at (0.89, -1.00, -1.96)
H13: at (0.81, -1.64, 0.49)
H14: at (0.74, 1.40, 0.97)

Bonds of each atom but hydrogen, with their lengths:
O1: N2 1.22
N2: O1 1.22, O3 1.22, C4 1.47
O3: N2 1.22
C4: N2 1.47, C5 1.49, C6 1.50, H10 1.08
C5: C4 1.49, C6 1.49, H11 1.07, H12 1.08
C6: C4 1.50, C5 1.49, C7 1.49, H13 1.08
C7: C6 1.49, F8 1.36, F9 1.36, H14 1.08
F8: C7 1.36
F9: C7 1.36

Double bond: O1=N2

SMILES: O=[N+]([O-])[C@H]1C[C@H]1C(F)F


C1: at (1.37, 2.79, -1.80)
O2: at (0.30, 2.51, -0.88)
C3: at (-0.27, 1.31, -1.05)
O4: at (0.07, 0.52, -1.91)
C5: at (-1.34, 1.08, -0.05)
C6: at (-2.33, -0.01, -0.32)
C7: at (-1.31, -0.22, 0.76)
C8: at (-0.22, -1.19, 0.59)
C9: at (0.33, -1.86, 1.61)
C10: at (1.42, -2.85, 1.42)
Cl11: at (2.92, -2.30, 2.26)
H12: at (2.15, 2.04, -1.71)
H13: at (1.74, 3.77, -1.52)
H14: at (0.99, 2.80, -2.82)
H15: at (-1.66, 1.96, 0.48)
H16: at (-2.18, -0.56, -1.24)
H17: at (-3.35, 0.16, -0.02)
H18: at (-1.65, -0.09, 1.78)
H19: at (0.15, -1.36, -0.42)
H20: at (-0.01, -1.70, 2.62)
H21: at (1.68, -2.97, 0.37)
H22: at (1.19, -3.82, 1.86)

Bonds of each atom but hydrogen, with their lengths:
C1: O2 1.44, H12 1.09, H13 1.08, H14 1.09
O2: C1 1.44, C3 1.34
C3: O2 1.34, O4 1.22, C5 1.48
O4: C3 1.22
C5: C3 1.48, C6 1.50, C7 1.53, H15 1.08
C6: C5 1.50, C7 1.50, H16 1.08, H17 1.08
C7: C5 1.53, C6 1.50, C8 1.47, H18 1.08
C8: C7 1.47, C9 1.34, H19 1.09
C9: C8 1.34, C10 1.48, H20 1.08
C10: C9 1.48, Cl11 1.81, H21 1.09, H22 1.09
Cl11: C10 1.81

Double bonds: C3=O4, C8=C9

SMILES: COC(=O)[C@H]1C[C@H]1/C=C/CCl


C1: at (-0.49, 3.20, 2.81)
C2: at (0.04, 2.13, 2.68)
C3: at (0.70, 0.85, 2.47)
C4: at (1.45, 0.81, 1.13)
C5: at (0.58, 1.03, -0.06)
O6: at (0.79, 1.76, -0.98)
O7: at (-0.58, 0.27, 0.04)
C8: at (-1.34, -0.05, -1.05)
O9: at (-2.51, -0.25, -0.90)
C10: at (-0.62, -0.33, -2.34)
S11: at (0.51, -1.76, -2.20)
C12: at (-0.66, -2.92, -1.48)
O13: at (1.51, -1.45, -1.14)
H14: at (-0.97, 4.14, 2.93)
H15: at (1.41, 0.66, 3.27)
H16: at (-0.04, 0.05, 2.50)
H17: at (2.23, 1.56, 1.10)
H18: at (1.91, -0.18, 0.99)
H19: at (-1.35, -0.57, -3.11)
H20: at (0.01, 0.50, -2.65)
H21: at (-1.50, -3.05, -2.15)
H22: at (-0.99, -2.55, -0.51)
H23: at (-0.11, -3.85, -1.36)

Bonds of each atom but hydrogen, with their lengths:
C1: C2 1.20, H14 1.06
C2: C1 1.20, C3 1.46
C3: C2 1.46, C4 1.54, H15 1.09, H16 1.09
C4: C3 1.54, C5 1.49, H17 1.08, H18 1.10
C5: C4 1.49, O6 1.19, O7 1.39
O6: C5 1.19
O7: C5 1.39, C8 1.37
C8: O7 1.37, O9 1.20, C10 1.50
O9: C8 1.20
C10: C8 1.50, S11 1.83, H19 1.09, H20 1.09
S11: C10 1.83, C12 1.80, O13 1.49
C12: S11 1.80, H21 1.08, H22 1.09, H23 1.09
O13: S11 1.49

Double bonds: C5=O6, C8=O9, S11=O13
Triple bond: C1#C2

SMILES: C#CCCC(=O)OC(=O)C[S@](C)=O


O1: at (-1.67, 1.99, 1.49)
C2: at (-1.06, 1.07, 1.01)
C3: at (0.38, 1.05, 0.55)
C4: at (0.64, -0.39, 0.08)
C5: at (1.18, -0.55, -1.33)
Cl6: at (0.10, 0.24, -2.52)
C7: at (-0.70, -1.09, 0.22)
O8: at (-0.96, -2.23, -0.09)
N9: at (-1.59, -0.19, 0.78)
H10: at (1.02, 1.36, 1.37)
H11: at (0.49, 1.77, -0.26)
H12: at (1.33, -0.91, 0.75)
H13: at (2.16, -0.09, -1.43)
H14: at (1.22, -1.60, -1.59)
H15: at (-2.55, -0.42, 0.97)

Bonds of each atom but hydrogen, with their lengths:
O1: C2 1.20
C2: O1 1.20, C3 1.51, N9 1.39
C3: C2 1.51, C4 1.54, H10 1.09, H11 1.09
C4: C3 1.54, C5 1.52, C7 1.52, H12 1.09
C5: C4 1.52, Cl6 1.79, H13 1.09, H14 1.08
Cl6: C5 1.79
C7: C4 1.52, O8 1.21, N9 1.38
O8: C7 1.21
N9: C2 1.39, C7 1.38, H15 1.01

Double bonds: O1=C2, C7=O8

SMILES: O=C1C[C@H](CCl)C(=O)N1


O1: at (-2.06, -0.26, -0.81)
C2: at (-1.37, -0.75, 0.04)
O3: at (-1.67, -1.90, 0.67)
C4: at (-0.03, -0.21, 0.50)
C5: at (0.10, 1.25, 0.16)
N6: at (-0.79, 2.10, 1.01)
O7: at (-0.73, 3.30, 0.81)
O8: at (-1.51, 1.56, 1.83)
C9: at (1.07, -1.05, -0.14)
C10: at (1.68, -0.71, -1.42)
O11: at (2.36, -0.46, -0.18)
H12: at (-2.52, -2.19, 0.32)
H13: at (0.04, -0.35, 1.58)
H14: at (1.11, 1.62, 0.32)
H15: at (-0.22, 1.46, -0.86)
H16: at (1.06, -2.09, 0.16)
H17: at (1.37, 0.18, -1.96)
H18: at (2.11, -1.50, -2.02)

Bonds of each atom but hydrogen, with their lengths:
O1: C2 1.20
C2: O1 1.20, O3 1.35, C4 1.52
O3: C2 1.35, H12 0.96
C4: C2 1.52, C5 1.50, C9 1.52, H13 1.09
C5: C4 1.50, N6 1.50, H14 1.09, H15 1.09
N6: C5 1.50, O7 1.22, O8 1.22
O7: N6 1.22
O8: N6 1.22
C9: C4 1.52, C10 1.46, O11 1.42, H16 1.08
C10: C9 1.46, O11 1.44, H17 1.09, H18 1.08
O11: C9 1.42, C10 1.44

Double bonds: O1=C2, N6=O7

SMILES: O=C(O)[C@H](C[N+](=O)[O-])[C@H]1CO1


C1: at (0.45, 0.23, 1.78)
C2: at (-0.51, 0.87, 1.10)
C3: at (-0.94, 2.27, 1.45)
C4: at (-1.26, 0.25, -0.01)
C5: at (-0.77, -0.48, -1.02)
C6: at (0.67, -0.82, -1.23)
S7: at (1.03, -0.59, -3.01)
C8: at (0.92, -2.28, -0.90)
O9: at (1.76, -2.64, -0.11)
H10: at (0.72, -0.79, 1.56)
H11: at (0.96, 0.72, 2.59)
H12: at (-2.00, 2.29, 1.70)
H13: at (-0.37, 2.65, 2.29)
H14: at (-0.80, 2.94, 0.60)
H15: at (-2.33, 0.45, -0.01)
H16: at (-1.47, -0.87, -1.75)
H17: at (1.32, -0.20, -0.62)
H18: at (2.31, -0.99, -2.94)
H19: at (0.30, -2.99, -1.46)

Bonds of each atom but hydrogen, with their lengths:
C1: C2 1.34, H10 1.08, H11 1.08
C2: C1 1.34, C3 1.51, C4 1.48
C3: C2 1.51, H12 1.09, H13 1.08, H14 1.09
C4: C2 1.48, C5 1.34, H15 1.09
C5: C4 1.34, C6 1.49, H16 1.08
C6: C5 1.49, S7 1.83, C8 1.52, H17 1.09
S7: C6 1.83, H18 1.34
C8: C6 1.52, O9 1.21, H19 1.10
O9: C8 1.21

Double bonds: C1=C2, C4=C5, C8=O9

SMILES: C=C(C)/C=C\[C@H](S)C=O


C1: at (-2.11, -1.09, 1.01)
C2: at (-1.92, 0.37, 0.73)
C3: at (-0.60, 1.06, 0.95)
C4: at (0.51, 0.48, 0.12)
C5: at (1.67, -0.02, 0.72)
C6: at (2.69, -0.56, -0.06)
C7: at (2.57, -0.61, -1.44)
C8: at (1.41, -0.12, -2.04)
C9: at (0.39, 0.41, -1.27)
N10: at (-2.89, 1.04, 0.21)
N11: at (-3.76, 1.64, -0.24)
H12: at (-1.91, -1.30, 2.06)
H13: at (-3.12, -1.40, 0.79)
H14: at (-1.42, -1.69, 0.42)
H15: at (-0.33, 1.00, 2.01)
H16: at (-0.72, 2.13, 0.72)
H17: at (1.77, 0.02, 1.79)
H18: at (3.58, -0.94, 0.42)
H19: at (3.36, -1.04, -2.04)
H20: at (1.31, -0.16, -3.12)
H21: at (-0.51, 0.79, -1.74)

Bonds of each atom but hydrogen, with their lengths:
C1: C2 1.50, H12 1.09, H13 1.08, H14 1.09
C2: C1 1.50, C3 1.51, N10 1.29
C3: C2 1.51, C4 1.50, H15 1.10, H16 1.10
C4: C3 1.50, C5 1.40, C9 1.40
C5: C4 1.40, C6 1.39, H17 1.08
C6: C5 1.39, C7 1.39, H18 1.08
C7: C6 1.39, C8 1.39, H19 1.08
C8: C7 1.39, C9 1.38, H20 1.09
C9: C4 1.40, C8 1.38, H21 1.08
N10: C2 1.29, N11 1.15
N11: N10 1.15

Double bonds: C2=N10, N10=N11
Aromatic bonds: C4:C5, C4:C9, C5:C6, C6:C7, C7:C8, C8:C9

SMILES: CC(Cc1ccccc1)=[N+]=[N-]


C1: at (0.34, -1.45, -3.17)
C2: at (-0.28, -0.53, -2.12)
C3: at (-1.74, -0.88, -1.88)
C4: at (0.50, -0.57, -0.83)
C5: at (1.73, 0.27, -0.66)
C6: at (0.48, 0.60, 0.10)
C7: at (0.41, 0.39, 1.58)
C8: at (0.75, 1.55, 2.53)
C9: at (-0.37, 1.06, 3.46)
C10: at (-0.98, 0.31, 2.26)
H11: at (0.32, -2.48, -2.82)
H12: at (1.38, -1.18, -3.36)
H13: at (-0.20, -1.41, -4.11)
H14: at (-0.23, 0.50, -2.50)
H15: at (-2.18, -0.22, -1.14)
H16: at (-2.32, -0.82, -2.79)
H17: at (-1.82, -1.91, -1.50)
H18: at (0.52, -1.55, -0.35)
H19: at (2.56, -0.14, -0.10)
H20: at (2.01, 0.91, -1.49)
H21: at (-0.08, 1.47, -0.26)
H22: at (1.00, -0.49, 1.85)
H23: at (0.49, 2.51, 2.07)
H24: at (1.77, 1.62, 2.93)
H25: at (-0.99, 1.81, 3.96)
H26: at (0.01, 0.37, 4.21)
H27: at (-1.69, 0.94, 1.72)
H28: at (-1.41, -0.67, 2.42)

Bonds of each atom but hydrogen, with their lengths:
C1: C2 1.53, H11 1.09, H12 1.09, H13 1.08
C2: C1 1.53, C3 1.52, C4 1.51, H14 1.10
C3: C2 1.52, H15 1.08, H16 1.08, H17 1.10
C4: C2 1.51, C5 1.50, C6 1.49, H18 1.09
C5: C4 1.50, C6 1.50, H19 1.08, H20 1.08
C6: C4 1.49, C5 1.50, C7 1.50, H21 1.10
C7: C6 1.50, C8 1.54, C10 1.55, H22 1.09
C8: C7 1.54, C9 1.54, H23 1.10, H24 1.10
C9: C8 1.54, C10 1.54, H25 1.09, H26 1.09
C10: C7 1.55, C9 1.54, H27 1.09, H28 1.08

SMILES: CC(C)[C@H]1C[C@@H]1C1CCC1